# Calculated conformers (isolated molecules, atoms numbered as in the SMILES, hydrogens last, ±0.4 kJ/mol)

## C[Si](C)(C)[C@]1(CCCC2CCCC2)CC[C@H]2CN[C@@H]3CCC[C@]23C1

{"conformer": "1", "shape": "C1-Si2-C5-C6 -59°; Si2-C5-C6-C7 -63°; C5-C6-C7-C8 -170°; C6-C7-C8-C9 61°; C7-C8-C9-C10 56°", "energy_above_the_lowest_kj_per_mol": 0.0}
{"conformer": "2", "shape": "C1-Si2-C5-C6 159°; Si2-C5-C6-C7 63°; C5-C6-C7-C8 178°; C6-C7-C8-C9 -177°; C7-C8-C9-C10 -180°", "energy_above_the_lowest_kj_per_mol": 0.8}
{"conformer": "3", "shape": "C1-Si2-C5-C6 77°; Si2-C5-C6-C7 -47°; C5-C6-C7-C8 -69°; C6-C7-C8-C9 -171°; C7-C8-C9-C10 -177°; Si2 on C5 equatorial; C6 on C5 axial; C17 on C16 equatorial; C22 on C23 equatorial; C19 on C23 axial", "energy_above_the_lowest_kj_per_mol": 2.5}
{"conformer": "4", "shape": "C1-Si2-C5-C6 179°; Si2-C5-C6-C7 -67°; C5-C6-C7-C8 -175°; C6-C7-C8-C9 -63°; C7-C8-C9-C10 -173°", "energy_above_the_lowest_kj_per_mol": 2.9}
{"conformer": "5", "shape": "C1-Si2-C5-C6 51°; Si2-C5-C6-C7 -82°; C5-C6-C7-C8 175°; C6-C7-C8-C9 -178°; C7-C8-C9-C10 180°; Si2 on C5 equatorial; C6 on C5 axial; C17 on C16 equatorial; C22 on C23 equatorial; C19 on C23 axial", "energy_above_the_lowest_kj_per_mol": 8.4}

## CSCCCCCCl

{"conformer": "1", "shape": "C1-S2-C3-C4 177°; S2-C3-C4-C5 57°; C3-C4-C5-C6 56°; C4-C5-C6-C7 176°; C5-C6-C7-Cl8 -66°", "energy_above_the_lowest_kj_per_mol": 0.0}
{"conformer": "2", "shape": "C1-S2-C3-C4 73°; S2-C3-C4-C5 180°; C3-C4-C5-C6 176°; C4-C5-C6-C7 60°; C5-C6-C7-Cl8 61°", "energy_above_the_lowest_kj_per_mol": 0.4}
{"conformer": "3", "shape": "C1-S2-C3-C4 179°; S2-C3-C4-C5 67°; C3-C4-C5-C6 178°; C4-C5-C6-C7 180°; C5-C6-C7-Cl8 66°", "energy_above_the_lowest_kj_per_mol": 0.4}
{"conformer": "4", "shape": "C1-S2-C3-C4 177°; S2-C3-C4-C5 59°; C3-C4-C5-C6 54°; C4-C5-C6-C7 55°; C5-C6-C7-Cl8 60°", "energy_above_the_lowest_kj_per_mol": 0.7}
{"conformer": "5", "shape": "C1-S2-C3-C4 179°; S2-C3-C4-C5 -68°; C3-C4-C5-C6 176°; C4-C5-C6-C7 57°; C5-C6-C7-Cl8 59°", "energy_above_the_lowest_kj_per_mol": 1.4}

## C=C(/C=C\[N+](=O)[O-])Oc1ccccc1

{"conformer": "1", "shape": "C1-C2-C3-C4 157°; C3-C4-N5-O6 -56°; C1-C2-O8-C9 -17°; C2-O8-C9-C10 -79°", "energy_above_the_lowest_kj_per_mol": 0.0}
{"conformer": "2", "shape": "C1-C2-C3-C4 48°; C3-C4-N5-O6 -129°; C1-C2-O8-C9 -8°; C2-O8-C9-C10 -80°", "energy_above_the_lowest_kj_per_mol": 6.4}

## COC(=O)C[C@](N)(Br)C#N

{"conformer": "1", "shape": "C1-O2-C3-O4 0°; O2-C3-C5-C6 145°; C3-C5-C6-N7 62°; C5-C6-N7-H16 -53°; hydrogen bond N7-H···O4 2.08 Å", "energy_above_the_lowest_kj_per_mol": 0.0}
{"conformer": "2", "shape": "C1-O2-C3-O4 -3°; O2-C3-C5-C6 -47°; C3-C5-C6-N7 71°; C5-C6-N7-H16 179°", "energy_above_the_lowest_kj_per_mol": 9.1}
{"conformer": "3", "shape": "C1-O2-C3-O4 -3°; O2-C3-C5-C6 -69°; C3-C5-C6-N7 -49°; C5-C6-N7-H16 -178°", "energy_above_the_lowest_kj_per_mol": 12.8}
{"conformer": "4", "shape": "C1-O2-C3-O4 1°; O2-C3-C5-C6 -165°; C3-C5-C6-N7 -64°; C5-C6-N7-H16 61°; hydrogen bond N7-H···O4 2.13 Å", "energy_above_the_lowest_kj_per_mol": 13.8}
{"conformer": "5", "shape": "C1-O2-C3-O4 -1°; O2-C3-C5-C6 -134°; C3-C5-C6-N7 178°; C5-C6-N7-H16 -60°", "energy_above_the_lowest_kj_per_mol": 17.5}

## O=C(Cc1cccc(C(=O)Nc2ccn[nH]2)n1)c1ccnnc1

{"conformer": "1", "shape": "O1-C2-C3-C4 100°; C2-C3-C4-C5 -110°; C7-C8-C9-O10 -4°; C8-C9-N11-C12 -178°; C9-N11-C12-C13 177°; hydrogen bond N16-H···O10 2.11 Å", "energy_above_the_lowest_kj_per_mol": 0.0}
{"conformer": "2", "shape": "O1-C2-C3-C4 -117°; C2-C3-C4-C5 -152°; C7-C8-C9-O10 1°; C8-C9-N11-C12 180°; C9-N11-C12-C13 -179°; hydrogen bond N16-H···O10 2.10 Å", "energy_above_the_lowest_kj_per_mol": 7.1}
{"conformer": "3", "shape": "O1-C2-C3-C4 103°; C2-C3-C4-C5 -60°; C7-C8-C9-O10 3°; C8-C9-N11-C12 179°; C9-N11-C12-C13 -179°; hydrogen bond N16-H···O10 2.10 Å", "energy_above_the_lowest_kj_per_mol": 7.6}
{"conformer": "4", "shape": "O1-C2-C3-C4 101°; C2-C3-C4-C5 -63°; C7-C8-C9-O10 2°; C8-C9-N11-C12 -179°; C9-N11-C12-C13 179°; hydrogen bond N16-H···O10 2.10 Å", "energy_above_the_lowest_kj_per_mol": 7.6}
{"conformer": "5", "shape": "O1-C2-C3-C4 -104°; C2-C3-C4-C5 57°; C7-C8-C9-O10 -4°; C8-C9-N11-C12 180°; C9-N11-C12-C13 179°; hydrogen bond N16-H···O10 2.10 Å", "energy_above_the_lowest_kj_per_mol": 7.7}

## CP(C)[C@]1(C#Cc2ccsn2)CO[C@]2(S)C[C@H](F)S[C@H]12

{"conformer": "1", "shape": "C1-P2-C4-C5 44°; O13-C14-S15-H31 57°", "energy_above_the_lowest_kj_per_mol": 0.0}
{"conformer": "2", "shape": "C1-P2-C4-C5 -57°; O13-C14-S15-H31 53°", "energy_above_the_lowest_kj_per_mol": 0.0}
{"conformer": "3", "shape": "C1-P2-C4-C5 46°; O13-C14-S15-H31 -72°", "energy_above_the_lowest_kj_per_mol": 3.2}
{"conformer": "4", "shape": "C1-P2-C4-C5 45°; O13-C14-S15-H31 -172°", "energy_above_the_lowest_kj_per_mol": 5.7}
{"conformer": "5", "shape": "C1-P2-C4-C5 145°; O13-C14-S15-H31 53°", "energy_above_the_lowest_kj_per_mol": 7.9}